Computed conformers (gas phase, atoms numbered as in the SMILES, hydrogens last, from a machine-learned potential, ±0.004 eV)

CC[C@H](Oc1c(C(C)C)nnc(Br)c1S(N)(=O)=O)[C@H](N)F

conformer: shape | energy above the lowest (eV)
1: C1-C2-C3-O4 -149°; C2-C3-O4-C5 149°; C3-O4-C5-C6 -69°; C5-C6-C7-C8 -118°; C12-C14-S15-N16 64° | 0.000
2: C1-C2-C3-O4 -66°; C2-C3-O4-C5 157°; C3-O4-C5-C6 -63°; C5-C6-C7-C8 -120°; C12-C14-S15-N16 -168°; hydrogen bond N20-H···O18 2.25 Å | 0.047
3: C1-C2-C3-O4 -65°; C2-C3-O4-C5 166°; C3-O4-C5-C6 -72°; C5-C6-C7-C8 -122°; C12-C14-S15-N16 -64° | 0.068
4: C1-C2-C3-O4 -67°; C2-C3-O4-C5 -178°; C3-O4-C5-C6 121°; C5-C6-C7-C8 -162°; C12-C14-S15-N16 -76° | 0.114
5: C1-C2-C3-O4 -174°; C2-C3-O4-C5 20°; C3-O4-C5-C6 -97°; C5-C6-C7-C8 -79°; C12-C14-S15-N16 -127° | 0.211

CC[C@H](Oc1c(C(C)C)nnc(Br)c1S(N)(=O)=O)[C@@H](N)F

1: C1-C2-C3-O4 63°; C2-C3-O4-C5 160°; C3-O4-C5-C6 122°; C5-C6-C7-C8 -128°; C12-C14-S15-N16 48° | 0.000
2: C1-C2-C3-O4 -63°; C2-C3-O4-C5 175°; C3-O4-C5-C6 126°; C5-C6-C7-C8 -162°; C12-C14-S15-N16 45° | 0.010
3: C1-C2-C3-O4 -66°; C2-C3-O4-C5 162°; C3-O4-C5-C6 -72°; C5-C6-C7-C8 -117°; C12-C14-S15-N16 -166° | 0.044
4: C1-C2-C3-O4 -152°; C2-C3-O4-C5 151°; C3-O4-C5-C6 -65°; C5-C6-C7-C8 -119°; C12-C14-S15-N16 57° | 0.150
5: C1-C2-C3-O4 -180°; C2-C3-O4-C5 86°; C3-O4-C5-C6 78°; C5-C6-C7-C8 -164°; C12-C14-S15-N16 55° | 0.239

CC[C@H](Oc1cc(B(O)O)c(C)cc1N)c1ccccc1

1: C1-C2-C3-O4 62°; C2-C3-O4-C5 167°; C3-O4-C5-C6 2°; C6-C7-B8-O9 23°; C7-B8-O9-H29 7° | 0.000
2: C1-C2-C3-O4 -63°; C2-C3-O4-C5 164°; C3-O4-C5-C6 3°; C6-C7-B8-O9 177°; C7-B8-O9-H29 180° | 0.116
3: C1-C2-C3-O4 -175°; C2-C3-O4-C5 169°; C3-O4-C5-C6 -3°; C6-C7-B8-O9 177°; C7-B8-O9-H29 -180° | 0.126
4: C1-C2-C3-O4 62°; C2-C3-O4-C5 164°; C3-O4-C5-C6 1°; C6-C7-B8-O9 -2°; C7-B8-O9-H29 179° | 0.134
5: C1-C2-C3-O4 -173°; C2-C3-O4-C5 81°; C3-O4-C5-C6 -4°; C6-C7-B8-O9 178°; C7-B8-O9-H29 180° | 0.174

CC[C@H](Oc1cc(C#CN)on1)[Si](C)(C)C

1: C1-C2-C3-O4 -175°; C2-C3-O4-C5 146°; C3-O4-C5-C6 178°; C2-C3-Si13-C14 -88° | 0.000
2: C1-C2-C3-O4 62°; C2-C3-O4-C5 80°; C3-O4-C5-C6 -178°; C2-C3-Si13-C14 -162° | 0.003
3: C1-C2-C3-O4 -52°; C2-C3-O4-C5 -70°; C3-O4-C5-C6 179°; C2-C3-Si13-C14 150° | 0.006
4: C1-C2-C3-O4 -176°; C2-C3-O4-C5 82°; C3-O4-C5-C6 -180°; C2-C3-Si13-C14 158° | 0.016
5: C1-C2-C3-O4 -160°; C2-C3-O4-C5 -70°; C3-O4-C5-C6 -179°; C2-C3-Si13-C14 -96° | 0.033

CC[C@H](Oc1cc(N(C)C)ccc1CO[C@H](C)C(C)C)C(=O)OC

1: C1-C2-C3-O4 -177°; C2-C3-O4-C5 175°; C3-O4-C5-C6 -3°; C6-C7-N8-C9 -161°; C12-C13-C14-O15 -74° | 0.000
2: C1-C2-C3-O4 -63°; C2-C3-O4-C5 179°; C3-O4-C5-C6 -12°; C6-C7-N8-C9 -16°; C12-C13-C14-O15 33° | 0.044
3: C1-C2-C3-O4 -176°; C2-C3-O4-C5 177°; C3-O4-C5-C6 -5°; C6-C7-N8-C9 -17°; C12-C13-C14-O15 2° | 0.063
4: C1-C2-C3-O4 -57°; C2-C3-O4-C5 -44°; C3-O4-C5-C6 -36°; C6-C7-N8-C9 -163°; C12-C13-C14-O15 98° | 0.168
5: C1-C2-C3-O4 -177°; C2-C3-O4-C5 -170°; C3-O4-C5-C6 138°; C6-C7-N8-C9 -161°; C12-C13-C14-O15 123° | 0.185

CC[C@H](Oc1nnncc1C(C)C)[Si](C)(C)C

1: C1-C2-C3-O4 -66°; C2-C3-O4-C5 143°; C3-O4-C5-N6 -1°; C9-C10-C11-C12 -118°; C2-C3-Si14-C15 166° | 0.000
2: C1-C2-C3-O4 -67°; C2-C3-O4-C5 143°; C3-O4-C5-N6 -4°; C9-C10-C11-C12 18°; C2-C3-Si14-C15 169° | 0.000
3: C1-C2-C3-O4 -65°; C2-C3-O4-C5 162°; C3-O4-C5-N6 0°; C9-C10-C11-C12 -119°; C2-C3-Si14-C15 -2° | 0.020
4: C1-C2-C3-O4 -63°; C2-C3-O4-C5 109°; C3-O4-C5-N6 2°; C9-C10-C11-C12 -118°; C2-C3-Si14-C15 58° | 0.021